# Conformers of COc1ccc(/C=C\C=C/B(O)O)cc1, calculated (isolated molecules, atoms numbered as in the SMILES, hydrogens last, from a machine-learned potential, ±0.004 eV)

| conformer | shape | ΔE (eV) |
| --- | --- | --- |
| 1 | C1-O2-C3-C4 0°; C5-C6-C7-C8 40°; C7-C8-C9-C10 -173°; C9-C10-B11-O12 -179°; C10-B11-O12-H25 0° | 0.000 |
| 2 | C1-O2-C3-C4 179°; C5-C6-C7-C8 -40°; C7-C8-C9-C10 173°; C9-C10-B11-O12 178°; C10-B11-O12-H25 0° | 0.002 |
| 3 | C1-O2-C3-C4 -2°; C5-C6-C7-C8 35°; C7-C8-C9-C10 -165°; C9-C10-B11-O12 -156°; C10-B11-O12-H25 -178° | 0.009 |